Addition of hydrogen cyanide to the carbonyl group with C#N by substituent, calculated (isolated molecules, 298.15 K, from a machine-learned potential, ±0.03 eV)

substituent	molecule	product	reaction enthalpy (eV)
dimethylamino	CN(C)CC(O)CC=O	CN(C)CC(O)CC(O)C#N	-0.672
benzyl	O=CCC(O)CCc1ccccc1	N#CC(O)CC(O)CCc1ccccc1	-0.630
fluoro	O=CCC(O)CF	N#CC(O)CC(O)CF	-0.628
H	CC(O)CC=O	CC(O)CC(O)C#N	-0.614
methylsulfonyl	CS(=O)(=O)CC(O)CC=O	CS(=O)(=O)CC(O)CC(O)C#N	-0.601
ethynyl	C#CCC(O)CC=O	C#CCC(O)CC(O)C#N	-0.569
acetamido	CC(=O)NCC(O)CC=O	CC(=O)NCC(O)CC(O)C#N	-0.534